## Conformers, calculated (gas phase, atoms numbered as in the SMILES, hydrogens last, ±0.1 kcal/mol)

### C[C@]12CCC[C@]([C@@H](O)n3ccnc3C=O)(S(N)(=O)=O)[C@@]1(S)CCS2

conformer: shape | relative energy (kcal/mol)
1: C5-C6-C7-O8 -179°; C6-C7-O8-H35 54°; C6-C7-N9-C10 -84°; N12-C13-C14-O15 179°; C5-C6-S16-N17 -91°; C1 on C2 axial; S24 on C2 equatorial; C7 on C6 equatorial; S16 on C6 axial; S21 on C20 equatorial; C22 on C20 axial; hydrogen bond O8-H···O19 1.80 Å | 0.00
2: C5-C6-C7-O8 -171°; C6-C7-O8-H35 -57°; C6-C7-N9-C10 -88°; N12-C13-C14-O15 -178°; C5-C6-S16-N17 167°; C1 on C2 axial; S24 on C2 equatorial; C7 on C6 equatorial; S16 on C6 axial; S21 on C20 equatorial; C22 on C20 axial; hydrogen bond N17-H···O8 2.14 Å | 2.90
3: C5-C6-C7-O8 165°; C6-C7-O8-H35 88°; C6-C7-N9-C10 78°; N12-C13-C14-O15 167°; C5-C6-S16-N17 38°; C1 on C2 axial; S24 on C2 equatorial; C7 on C6 equatorial; S16 on C6 axial; S21 on C20 equatorial; C22 on C20 axial; hydrogen bond O8-H···O15 1.67 Å | 5.63
4: C5-C6-C7-O8 -41°; C6-C7-O8-H35 -50°; C6-C7-N9-C10 -70°; N12-C13-C14-O15 -174°; C5-C6-S16-N17 163°; C1 on C2 axial; S24 on C2 equatorial; C7 on C6 equatorial; S16 on C6 axial; S21 on C20 equatorial; C22 on C20 axial; hydrogen bond O8-H···O19 1.81 Å | 6.85
5: C5-C6-C7-O8 177°; C6-C7-O8-H35 48°; C6-C7-N9-C10 -90°; N12-C13-C14-O15 -176°; C5-C6-S16-N17 -87°; hydrogen bond O8-H···O19 1.86 Å | 7.37

### C[C@]12CCC[C@](C[C@H]3CCN[C@H]4CCC[C@@H]34)(C(N)=O)[C@H]1CCO2

1: C5-C6-C7-C8 171°; C6-C7-C8-C9 76°; C5-C6-C17-N18 46°; C6-C17-N18-H49 2° | 0.00
2: C5-C6-C7-C8 -73°; C6-C7-C8-C9 148°; C5-C6-C17-N18 22°; C6-C17-N18-H49 -179° | 3.11
3: C5-C6-C7-C8 -63°; C6-C7-C8-C9 99°; C5-C6-C17-N18 -11°; C6-C17-N18-H49 11° | 3.92
4: C5-C6-C7-C8 171°; C6-C7-C8-C9 82°; C5-C6-C17-N18 -139°; C6-C17-N18-H49 176° | 4.60
5: C5-C6-C7-C8 -177°; C6-C7-C8-C9 89°; C5-C6-C17-N18 41°; C6-C17-N18-H49 177° | 5.43

### C[C@]12CCC[C@@](C[C@H]3CCN[C@H]4CCC[C@@H]34)(C(N)=O)[C@H]1CCO2

1: C5-C6-C7-C8 65°; C6-C7-C8-C9 91°; C5-C6-C17-N18 -13°; C6-C17-N18-H49 21°; C1 on C2 equatorial; O23 on C2 axial; C7 on C6 equatorial; C17 on C6 axial; C21 on C20 equatorial; C7 on C8 equatorial; C13 on C12 equatorial; C15 on C16 axial | 0.00
2: C5-C6-C7-C8 -40°; C6-C7-C8-C9 165°; C5-C6-C17-N18 -15°; C6-C17-N18-H49 179°; C1 on C2 equatorial; O23 on C2 axial; C7 on C6 equatorial; C17 on C6 axial; C21 on C20 equatorial; C7 on C8 equatorial; C13 on C12 equatorial; C15 on C16 axial | 1.54
3: C5-C6-C7-C8 171°; C6-C7-C8-C9 97°; C5-C6-C17-N18 -69°; C6-C17-N18-H49 169° | 1.87
4: C5-C6-C7-C8 -163°; C6-C7-C8-C9 170°; C5-C6-C17-N18 -42°; C6-C17-N18-H49 -11° | 1.92
5: C5-C6-C7-C8 -82°; C6-C7-C8-C9 61°; C5-C6-C17-N18 -17°; C6-C17-N18-H49 21°; C1 on C2 equatorial; O23 on C2 axial; C7 on C6 equatorial; C17 on C6 axial; C21 on C20 equatorial; C7 on C8 equatorial; C13 on C12 equatorial; C15 on C16 axial | 2.34

### C[C@]12CCC[C@@](C[C@H]3CCN[C@@H]4CCC[C@@H]34)(C(N)=O)[C@@H]1CCO2

1: C5-C6-C7-C8 59°; C6-C7-C8-C9 112°; C5-C6-C17-N18 171°; C6-C17-N18-H49 5° | 0.00
2: C5-C6-C7-C8 59°; C6-C7-C8-C9 107°; C5-C6-C17-N18 4°; C6-C17-N18-H49 173° | 0.04
3: C5-C6-C7-C8 46°; C6-C7-C8-C9 59°; C5-C6-C17-N18 11°; C6-C17-N18-H49 -177° | 3.13
4: C5-C6-C7-C8 71°; C6-C7-C8-C9 120°; C5-C6-C17-N18 8°; C6-C17-N18-H49 -13° | 3.60
5: C5-C6-C7-C8 48°; C6-C7-C8-C9 61°; C5-C6-C17-N18 11°; C6-C17-N18-H49 -5° | 4.25